**Reaction thermochemistry, computed (gas phase, 298.15 K, ±0.02 to 0.05 eV)**

reaction: type; reaction enthalpy (eV)
C#N + Cc1nc(N(C)C)c[nH]1 → CN(C)c1c[nH]c(C#N)n1 + C: reverse of the exchange of groups with methane; -0.185
CN(CCl)c1c[nH]c(C#N)n1 + Cl → CN(C)c1c[nH]c(C#N)n1 + ClCl: reverse of the chlorination of a saturated carbon; 1.437
CN(C)c1nc(C#N)[nH]c1Cl + Cl → CN(C)c1c[nH]c(C#N)n1 + ClCl: reverse of the chlorination of the aromatic ring; 1.016
CN(C)c1nc(C#N)[nH]c1[N+](=O)[O-] + O → CN(C)c1c[nH]c(C#N)n1 + O[N+](=O)[O-]: reverse of the nitration of the aromatic ring with nitric acid; 1.122
CN(C)c1c[nH]c(C(N)=O)n1 → CN(C)c1c[nH]c(C#N)n1 + O: reverse of the addition of water to the C≡N bond; 1.165
CN(CNCc1c(C(N)=O)nnc2ccccc12)c1nnon1 → CN(CNCc1c(C#N)nnc2ccccc12)c1nnon1 + O: reverse of the addition of water to the C≡N bond; 1.068
CN(CNCc1c(C#N)nnc2cc([N+](=O)[O-])ccc12)c1nnon1 + O → CN(CNCc1c(C#N)nnc2ccccc12)c1nnon1 + O[N+](=O)[O-]: reverse of the nitration of the aromatic ring with nitric acid; 1.207
CN(CNCc1c(C#N)nnc2cc(Cl)ccc12)c1nnon1 + Cl → CN(CNCc1c(C#N)nnc2ccccc12)c1nnon1 + ClCl: reverse of the chlorination of the aromatic ring; 1.241
CNCN(C)c1nnon1 + Cc1c(C#N)nnc2ccccc12 → CN(CNCc1c(C#N)nnc2ccccc12)c1nnon1 + C: reverse of the exchange of groups with methane; -0.208
CN(CNCc1c(C#N)nnc2c([N+](=O)[O-])cccc12)c1nnon1 + O → CN(CNCc1c(C#N)nnc2ccccc12)c1nnon1 + O[N+](=O)[O-]: reverse of the nitration of the aromatic ring with nitric acid; 0.888
N#Cc1nnc2ccccc2c1CNCN(CCl)c1nnon1 + Cl → CN(CNCc1c(C#N)nnc2ccccc12)c1nnon1 + ClCl: reverse of the chlorination of a saturated carbon; 1.318
C#N + Cc1nnc2ccccc2c1CNCN(C)c1nnon1 → CN(CNCc1c(C#N)nnc2ccccc12)c1nnon1 + C: reverse of the exchange of groups with methane; -0.298
CN(CNCc1c(C#N)nnc2ccc(Cl)cc12)c1nnon1 + Cl → CN(CNCc1c(C#N)nnc2ccccc12)c1nnon1 + ClCl: reverse of the chlorination of the aromatic ring; 1.174
O=CCOCCc1ccccc1[N+](=O)[O-] + O → O=CCOCCc1ccccc1 + O[N+](=O)[O-]: reverse of the nitration of the aromatic ring with nitric acid; 1.210
CC=O + COCCc1ccccc1 → O=CCOCCc1ccccc1 + C: reverse of the exchange of groups with methane; -0.109
O=CCOCCc1cccc([N+](=O)[O-])c1 + O → O=CCOCCc1ccccc1 + O[N+](=O)[O-]: reverse of the nitration of the aromatic ring with nitric acid; 1.326
ON=CCOCCc1ccccc1 + O → O=CCOCCc1ccccc1 + NO: reverse of the oxime formation; 0.585
O=CCOCCc1ccc(Cl)cc1 + Cl → O=CCOCCc1ccccc1 + ClCl: reverse of the chlorination of the aromatic ring; 1.270
COC(O)COCCc1ccccc1 → O=CCOCCc1ccccc1 + CO: reverse of the addition of methanol to the carbonyl group; 0.596
OC(O)COCCc1ccccc1 → O=CCOCCc1ccccc1 + O: reverse of the hydration of the carbonyl group; 0.399
O=CC(Cl)OCCc1ccccc1 + Cl → O=CCOCCc1ccccc1 + ClCl: reverse of the chlorination of a saturated carbon; 1.378
C=Cc1ccc(CN)nn1 → C#Cc1ccc(CN)nn1 + [H][H]: reverse of the hydrogenation of the C#C bond to C=C; 1.913
C#Cc1ccc(C(N)Cl)nn1 + Cl → C#Cc1ccc(CN)nn1 + ClCl: reverse of the chlorination of a saturated carbon; 1.387
C#Cc1cc(Cl)c(CN)nn1 + Cl → C#Cc1ccc(CN)nn1 + ClCl: reverse of the chlorination of the aromatic ring; 1.216
C#Cc1nnc(CN)cc1Cl + Cl → C#Cc1ccc(CN)nn1 + ClCl: reverse of the chlorination of the aromatic ring; 1.205
C#Cc1nnc(CN)cc1[N+](=O)[O-] + O → C#Cc1ccc(CN)nn1 + O[N+](=O)[O-]: reverse of the nitration of the aromatic ring with nitric acid; 0.961
C#Cc1cc([N+](=O)[O-])c(CN)nn1 + O → C#Cc1ccc(CN)nn1 + O[N+](=O)[O-]: reverse of the nitration of the aromatic ring with nitric acid; 1.024
C#Cc1ccc(C)nn1 + CN → C#Cc1ccc(CN)nn1 + C: reverse of the exchange of groups with methane; -0.189
C#C + Cc1ccc(CN)nn1 → C#Cc1ccc(CN)nn1 + C: reverse of the exchange of groups with methane; -0.175
C=CN(C)CO + Cl → C=CN(C)CCl + O: reverse of the exchange of chlorine for hydroxyl; -0.253
CN(CCl)CCCl → C=CN(C)CCl + Cl: reverse of the addition of hydrogen chloride to the C=C bond; 0.411
CN(CCl)C(Br)CBr → C=CN(C)CCl + BrBr: reverse of the addition of bromine to the C=C bond; 1.123
CC(Cl)N(C)CCl → C=CN(C)CCl + Cl: reverse of the addition of hydrogen chloride to the C=C bond; 0.602
CN(CCl)CCBr → C=CN(C)CCl + Br: reverse of the addition of hydrogen bromide to the C=C bond; 0.523
C=CN(CCl)CCl + Cl → C=CN(C)CCl + ClCl: reverse of the chlorination of a saturated carbon; 1.210
CN(CCl)CCO → C=CN(C)CCl + O: reverse of the addition of water to the C=C bond; 0.227
CC(=O)OCOCOCC(C)Br → C=CCOCOCOC(C)=O + Br: reverse of the addition of hydrogen bromide to the C=C bond; 0.877
CC(=O)OCOCOCCCCl → C=CCOCOCOC(C)=O + Cl: reverse of the addition of hydrogen chloride to the C=C bond; 0.708
CCCOCOCOC(C)=O → C=CCOCOCOC(C)=O + [H][H]: reverse of the hydrogenation of the C=C bond; 1.391
CC(=O)OCOCOCCCBr → C=CCOCOCOC(C)=O + Br: reverse of the addition of hydrogen bromide to the C=C bond; 0.819
C=CCOCOCO + CC(=O)O → C=CCOCOCOC(C)=O + O: reverse of the hydrolysis of the C(=O)-O bond; -0.008
CC(=O)OCOCOCC(C)Cl → C=CCOCOCOC(C)=O + Cl: reverse of the addition of hydrogen chloride to the C=C bond; 0.815
CC(=O)OCOCOCC1CC=CCC1 → C=CCOCOCOC(C)=O + C=CC=C: reverse of the Diels-Alder reaction with 1,3-butadiene; 1.765
C=CCOCOCOC(=O)CCl + Cl → C=CCOCOCOC(C)=O + ClCl: reverse of the chlorination of a saturated carbon; 0.974
O=[N+]([O-])c1snc(O)c1C(F)(F)F + O → Oc1nscc1C(F)(F)F + O[N+](=O)[O-]: reverse of the nitration of the aromatic ring with nitric acid; 0.678
Oc1nsc(Cl)c1C(F)(F)F + Cl → Oc1nscc1C(F)(F)F + ClCl: reverse of the chlorination of the aromatic ring; 0.958
Cc1csnc1O + FC(F)F → Oc1nscc1C(F)(F)F + C: reverse of the exchange of groups with methane; -0.084
CCOC=O + CC[N+](=O)[O-] → CCOC(=O)C[N+](=O)[O-] + C: reverse of the exchange of groups with methane; -0.127
CCOC(=O)CN + 2 O → CCOC(=O)C[N+](=O)[O-] + 3 [H][H]: reverse of the reduction of the nitro group with hydrogen; 4.731
CCOC(C)=O + C[N+](=O)[O-] → CCOC(=O)C[N+](=O)[O-] + C: reverse of the exchange of groups with methane; 0.091
CCOC(=O)C(Cl)[N+](=O)[O-] + Cl → CCOC(=O)C[N+](=O)[O-] + ClCl: reverse of the chlorination of a saturated carbon; 0.908
CCO + O=C(O)C[N+](=O)[O-] → CCOC(=O)C[N+](=O)[O-] + O: reverse of the hydrolysis of the C(=O)-O bond; -0.254
CC(Cl)OC(=O)C[N+](=O)[O-] + Cl → CCOC(=O)C[N+](=O)[O-] + ClCl: reverse of the chlorination of a saturated carbon; 1.278